Conformers (computed, isolated molecules, atoms numbered as in the SMILES, hydrogens last, ±0.4 kJ/mol)

**C#CCC1=C[C@H]([Si](C)(C)C)C1**

conformer: shape, relative energy (kJ/mol)
1: C2-C3-C4-C5 119°; C5-C6-Si7-C8 -168°, 0.0
2: C2-C3-C4-C5 -126°; C5-C6-Si7-C8 -168°, 1.1

**C#CCC1=C[C@H](c2cccs2)C1**

1: C2-C3-C4-C5 -124°; C5-C6-C7-C8 149°, 0.0
2: C2-C3-C4-C5 127°; C5-C6-C7-C8 148°, 0.4
3: C2-C3-C4-C5 -124°; C5-C6-C7-C8 -14°, 1.5
4: C2-C3-C4-C5 124°; C5-C6-C7-C8 -18°, 1.5